Bond dissociation enthalpy by substituent, computed (gas phase, 298.15 K, from a machine-learned potential, ±0.02 eV):

substituent	molecule	product	bond dissociation enthalpy (eV)
mercapto	O=C(CS)CCO	O=[C]CS + [CH2]CO	3.760
dimethylamino	CN(C)CC(=O)CCO	CN(C)C[C]=O + [CH2]CO	3.678
methoxy	COCC(=O)CCO	COC[C]=O + [CH2]CO	3.747
acetamido	CC(=O)NCC(=O)CCO	CC(=O)NC[C]=O + [CH2]CO	3.840
methylsulfinyl	CS(=O)CC(=O)CCO	CS(=O)C[C]=O + [CH2]CO	3.877
carbamoyl	NC(=O)CC(=O)CCO	NC(=O)C[C]=O + [CH2]CO	3.804
H	CC(=O)CCO	C[C]=O + [CH2]CO	3.735
propargyl	C#CCCC(=O)CCO	C#CCC[C]=O + [CH2]CO	3.759
methylsulfonyl	CS(=O)(=O)CC(=O)CCO	CS(=O)(=O)C[C]=O + [CH2]CO	3.882
acetyl	CC(=O)CC(=O)CCO	CC(=O)C[C]=O + [CH2]CO	3.769
methyl	CCC(=O)CCO	CC[C]=O + [CH2]CO	3.743
carboxymethyl	O=C(O)CCC(=O)CCO	O=[C]CCC(=O)O + [CH2]CO	3.767

substituent	molecule	product	bond dissociation enthalpy (eV)
4-(trifluoromethyl)phenyl	CC(CC=O)c1ccc(C(F)(F)F)cc1	[CH2]C(C)c1ccc(C(F)(F)F)cc1 + [CH]=O	3.622
trifluoromethyl	CC(CC=O)C(F)(F)F	[CH2]C(C)C(F)(F)F + [CH]=O	3.660
cyanomethyl	CC(CC#N)CC=O	[CH2]C(C)CC#N + [CH]=O	3.677
propargyl	C#CCC(C)CC=O	C#CCC([CH2])C + [CH]=O	3.664
cyano	CC(C#N)CC=O	[CH2]C(C)C#N + [CH]=O	3.663
acetamido	CC(=O)NC(C)CC=O	[CH2]C(C)NC(C)=O + [CH]=O	3.688
carbamoyl	CC(CC=O)C(N)=O	[CH2]C(C)C(N)=O + [CH]=O	3.737
hydroxymethyl	CC(CO)CC=O	[CH2]C(C)CO + [CH]=O	3.673
4-methoxyphenyl	COc1ccc(C(C)CC=O)cc1	[CH2]C(C)c1ccc(OC)cc1 + [CH]=O	3.631
trimethylsilyl	CC(CC=O)[Si](C)(C)C	[CH2]C(C)[Si](C)(C)C + [CH]=O	3.517
cyclopropyl	CC(CC=O)C1CC1	[CH2]C(C)C1CC1 + [CH]=O	3.645
4-methylphenyl	Cc1ccc(C(C)CC=O)cc1	[CH2]C(C)c1ccc(C)cc1 + [CH]=O	3.630

substituent	molecule	product	bond dissociation enthalpy (eV)
methoxycarbonyl	COC(=O)CC(C)CCN	C[CH]CC(=O)OC + [CH2]CN	3.811
H	CC(C)CCN	C[CH]C + [CH2]CN	3.785
trifluoromethyl	CC(CCN)CC(F)(F)F	C[CH]CC(F)(F)F + [CH2]CN	3.780
cyclopropyl	CC(CCN)CC1CC1	C[CH]CC1CC1 + [CH2]CN	3.779
acetamido	CC(=O)NCC(C)CCN	C[CH]CNC(C)=O + [CH2]CN	3.914
isopropyl	CC(C)CC(C)CCN	C[CH]CC(C)C + [CH2]CN	3.757
aminomethyl	CC(CCN)CCN	C[CH]CCN + [CH2]CN	3.776
amino	CC(CN)CCN	C[CH]CN + [CH2]CN	3.816
carboxy	CC(CCN)CC(=O)O	C[CH]CC(=O)O + [CH2]CN	3.846
benzyl	CC(CCN)CCc1ccccc1	C[CH]CCc1ccccc1 + [CH2]CN	3.804
formyl	CC(CC=O)CCN	C[CH]CC=O + [CH2]CN	3.830
methoxy	COCC(C)CCN	C[CH]COC + [CH2]CN	3.860